Calculated tautomers (isolated molecules, 298.15 K, from a machine-learned potential, ±0.4 kcal/mol):

tautomer A: tautomer B, ΔH (A to B) (kcal/mol), ΔG (A to B) (kcal/mol), B at equilibrium (%)
CN(CN)C(=O)CC#N: CN(CN)C(O)=CC#N, 12.5, 12.7, <1